**House of single atoms of C and F, C6F10, computed**

Start (Å):
F (-2.74, 0.01, -0.03); C (-1.41, 0.05, 0.01); C (-0.19, -0.02, 0.04); C (1.05, -0.01, -0.09); C (2.43, 0.10, -0.02); F (2.72, 0.93, -0.10); F (2.81, 2.12, -0.02); F (2.59, 3.44, 0.14); F (1.94, 4.59, -0.03); F (1.03, 5.41, 0.03); F (0.07, 6.25, -0.01); C (-0.84, 5.59, 0.01); F (-1.71, 4.71, 0.07); F (-2.63, 3.78, 0.01); F (-2.76, 2.55, -0.07); C (-2.66, 1.29, -0.03)

Relaxed: C5F3, CF3 and 2 F2 (fluorine)
Energy released: 7434 kJ/mol, ±2%